Calculated geometry (gas phase, Å, at the energy minimum):

31
C14H16O
C -0.3914 1.7967 -2.7710
H 2.1996 3.3538 0.0471
C 0.6819 -4.7361 -0.0200
C 0.9542 2.5668 1.7952
C 0.4754 2.3872 -1.9392
H 1.6326 -2.4279 0.0824
H 1.5142 0.0142 0.1654
H -1.2219 1.2117 -2.4003
C 1.3001 2.8396 0.3597
H 1.5871 1.7693 2.1961
H -1.1542 3.0090 1.8562
C 0.3938 2.3296 -0.4895
C -0.5194 2.1353 1.7062
O -0.5555 -4.0541 -0.0206
C -1.7401 -2.0420 0.0421
C -1.7895 -0.6597 0.0992
C -0.5071 -2.6948 0.0400
H -1.6928 1.9183 -0.1214
C 0.5945 -0.5565 0.1456
C -0.7137 1.6181 0.2589
H 1.3070 2.9495 -2.3495
C 0.6658 -1.9488 0.0921
H -2.7529 -0.1647 0.0965
H 1.2451 -4.5323 0.8926
H -0.2756 1.8750 -3.8418
H -0.7935 1.3860 2.4465
H 0.4421 -5.7929 -0.0687
H 1.2865 -4.4601 -0.8860
H -2.6419 -2.6356 -0.0066
C -0.6243 0.1106 0.1530
H 1.0941 3.4346 2.4398
SMILES: C=CC1=CCC[C@@H]1c1ccc(OC)cc1

22
C9H12O
H -3.1253 0.5670 -1.4338
H 1.7460 -0.8607 -1.5369
H 3.0299 -0.0851 0.7394
H 0.6533 1.4717 1.9009
C -1.7813 0.9595 0.1937
C 0.8549 -1.3880 -1.1840
C 2.4727 0.7091 1.2167
H 1.9314 -1.8696 0.6836
C -0.3376 -0.4799 -1.2831
C 0.9220 -1.6849 0.3238
H -3.4003 2.1013 -0.5764
H 0.3313 -2.5770 0.5313
C -2.6454 1.4191 -0.9536
H -0.3283 -0.7883 1.8855
C 1.1573 0.6416 1.4192
H 0.7546 -2.2880 -1.7898
O -1.9700 1.3576 1.3293
H -0.8158 -0.2254 -2.2189
H -2.0378 1.9226 -1.7051
C 0.2452 -0.4855 1.0078
H 3.0327 1.5768 1.5342
C -0.6895 0.0062 -0.0839
SMILES: C=C[C@@H]1CCC=C1C(C)=O

22
C9H12O
C 1.4657 -0.4118 0.9910
C 1.0008 -1.8227 1.2249
C 1.7684 1.9651 -1.2911
C 0.7749 1.6524 -0.2553
H 2.4077 -0.0140 1.3401
C -0.4819 -1.7595 0.8246
H 1.5608 -2.5147 0.5893
C -2.7709 0.3502 -1.0195
H -2.1526 0.5310 0.9719
C -0.6053 -0.5625 -0.1423
H 1.1399 -2.1543 2.2535
H -0.8572 -2.6830 0.3881
H -0.4919 -0.8909 -1.1821
H -1.0811 -1.5443 1.7110
H -0.0971 2.2955 -0.1995
H 2.3866 1.1607 -1.6693
H -3.7045 0.8724 -0.8682
C -1.9123 0.1564 -0.0193
O 2.0003 2.3036 0.0763
H -2.5587 -0.0143 -2.0163
C 0.5998 0.2756 0.2424
H 1.6086 2.8090 -1.9500
SMILES: C=C[C@@H]1CCC=C1[C@@H]1CO1

22
C9H12O
C -1.5911 -0.2255 0.7533
H 0.6635 2.6766 -1.7702
C 0.7551 -0.0930 -0.1726
H -2.0729 -0.4614 -0.1914
C 1.0804 -1.5220 -0.0106
C -0.5069 1.9174 -0.0722
H -1.6837 -0.4198 2.8480
H -3.0605 -1.2106 1.9014
H 0.0539 0.7298 1.6742
C 0.8086 -2.4980 -1.0719
C -2.1414 -0.6428 1.8927
H -0.7830 2.7214 0.6074
C -0.3267 0.5698 0.6585
H 1.4988 2.7842 -0.2321
H -1.3135 1.8066 -0.7994
C 0.8134 2.1663 -0.8190
O 2.1368 -2.0373 -0.8188
C 1.3731 0.7786 -0.9728
H 0.6265 -3.5336 -0.8151
H 0.3748 -2.1411 -1.9971
H 1.0803 -1.8928 1.0099
H 2.2145 0.5271 -1.6023
SMILES: C=C[C@@H]1CCC=C1[C@H]1CO1

21
C9H11N
C -0.8362 -0.3322 1.6174
C -0.4132 -0.6556 0.1697
H 0.0352 -1.6544 0.1096
H -1.1474 -1.2195 2.1647
H -1.6873 0.3497 1.5803
H -1.3396 -2.5146 -1.6459
H 0.0560 1.1679 2.9525
C -1.5460 -0.5940 -0.8066
C 0.6697 0.3768 -0.0787
C 2.2862 1.5673 -1.5097
C 1.1933 0.5987 -1.4660
H 0.3942 0.9427 -2.1250
C -1.8842 -1.5791 -1.6375
H 1.8897 1.6659 1.1175
H -2.7142 -1.4809 -2.3219
N 3.1493 2.3360 -1.5223
C 0.3624 0.3931 2.2506
C 1.0895 0.9412 1.0544
H 1.5476 -0.3450 -1.8874
H -2.1139 0.3323 -0.8157
H 1.0088 -0.2962 2.8002
SMILES: C=C[C@@H]1CCC=C1CC#N

24
C9H14O
H -0.2469 -1.2204 -3.6778
H -0.5253 3.2029 0.4929
C -0.3830 2.2049 0.9070
C -0.6314 0.0426 -0.0006
C 0.8254 0.1250 0.4138
H 1.7440 1.8656 1.3984
C -1.2073 -1.2170 -0.5595
C 1.0430 -0.6646 1.6718
H 2.2893 -2.1618 0.8764
O -0.5341 -1.6532 -1.7288
C 1.7796 -1.7721 1.7483
H 1.8927 -2.3134 2.6765
H -0.3388 0.2125 -2.6285
H 0.5330 -0.2967 2.5579
H 1.4799 -0.2730 -0.3635
H 1.3917 2.0759 -0.3139
H -2.3418 1.3263 0.1169
H -0.5788 2.2778 1.9803
H -2.2753 -1.0820 -0.7667
H -1.0913 -2.0294 0.1581
C -0.7471 -0.7838 -2.8183
C -1.2823 1.1749 0.2785
C 1.0208 1.6432 0.6153
H -1.8159 -0.6841 -3.0347
SMILES: C=C[C@@H]1CCC=C1COC